# Isomers of C5H9FO3 (calculated, gas phase, 298.15 K, ±1.7 kJ/mol)

{"isomer": "O=C(O)CC[C@H](O)CF", "enthalpy_above_the_lowest_of_these_kj_per_mol": 0}
{"isomer": "CC(=O)O[C@H](O)CCF", "enthalpy_above_the_lowest_of_these_kj_per_mol": 3}
{"isomer": "CC(=O)O[C@H](CO)CF", "enthalpy_above_the_lowest_of_these_kj_per_mol": 45}
{"isomer": "COC[C@H](F)OC(C)=O", "enthalpy_above_the_lowest_of_these_kj_per_mol": 71}
{"isomer": "CO[C@H](CF)OC(C)=O", "enthalpy_above_the_lowest_of_these_kj_per_mol": 72}
{"isomer": "CO[C@](O)(C=O)CCF", "enthalpy_above_the_lowest_of_these_kj_per_mol": 122}
{"isomer": "COC[C@H](O)C(=O)CF", "enthalpy_above_the_lowest_of_these_kj_per_mol": 149}
{"isomer": "C[C@H](CCF)C(=O)OO", "enthalpy_above_the_lowest_of_these_kj_per_mol": 252}